Relaxed molecules, calculated positions (Å). Atoms in no particular order

O1: at (1.958, 1.630, -0.016)
H2: at (-1.894, 0.093, 0.508)
C3: at (1.205, -0.600, -0.599)
H4: at (3.005, -0.024, 0.401)
H5: at (1.522, -0.535, -1.636)
C6: at (-2.391, -0.620, -0.152)
O7: at (-2.052, -1.948, 0.203)
H8: at (-0.504, -3.238, 0.426)
C9: at (1.956, 0.272, 0.374)
H10: at (0.792, 3.269, -0.157)
H11: at (1.529, 0.157, 1.375)
C12: at (-0.721, -2.223, 0.129)
H13: at (-0.038, 1.758, -0.588)
H14: at (-3.468, -0.539, -0.044)
C15: at (0.681, 2.219, 0.095)
C16: at (0.223, -1.395, -0.256)
H17: at (0.298, 2.131, 1.117)
H18: at (-2.101, -0.409, -1.183)

Bonds of each atom but hydrogen, with their lengths:
O1: C9 1.413, C15 1.411
C3: H5 1.086, C9 1.507, C16 1.309
C6: H2 1.091, O7 1.416, H14 1.085, H18 1.092
O7: C6 1.416, C12 1.361
C9: O1 1.413, C3 1.507, H4 1.090, H11 1.094
C12: O7 1.361, H8 1.080, C16 1.313
C15: O1 1.411, H10 1.086, H13 1.094, H17 1.095
C16: C3 1.309, C12 1.313

Double bonds: C3=C16, C12=C16

SMILES: COC=C=CCOC

Atoms in the order of the SMILES: C6, O7, C12, C16, C3, C9, O1, C15

C1: at (-1.513, -0.266, -0.580)
C2: at (-0.279, 0.262, -0.953)
H3: at (-2.286, 0.395, -0.209)
C4: at (-0.800, -2.500, -1.163)
N5: at (-1.036, -3.874, -1.210)
F6: at (0.960, 1.652, 3.992)
H7: at (2.253, 2.459, 2.705)
C8: at (0.441, -1.977, -1.537)
C9: at (1.018, 1.962, 0.322)
C10: at (-1.775, -1.626, -0.681)
C11: at (1.190, 2.256, 2.795)
H12: at (-2.741, -2.013, -0.384)
H13: at (1.049, 0.401, 1.765)
H14: at (1.210, -2.643, -1.908)
H15: at (-0.876, 2.281, -0.575)
H16: at (-0.444, 1.329, 1.797)
H17: at (-0.473, -4.369, -1.880)
H18: at (1.660, -0.234, -1.729)
F19: at (0.535, 3.449, 2.823)
H20: at (-2.005, -4.129, -1.284)
H21: at (0.473, 2.142, -1.712)
C22: at (0.637, 1.408, 1.684)
C23: at (0.692, -0.618, -1.431)
O24: at (2.075, 2.527, 0.156)
C25: at (0.036, 1.729, -0.805)

Bonds of each atom but hydrogen, with their lengths:
C1: C2 1.393, H3 1.083, C10 1.389
C2: C1 1.393, C23 1.395, C25 1.508
C4: N5 1.395, C8 1.398, C10 1.395
N5: C4 1.395, H17 1.005, H20 1.005
F6: C11 1.360
C8: C4 1.398, H14 1.083, C23 1.386
C9: C22 1.519, O24 1.210, C25 1.513
C10: C1 1.389, C4 1.395, H12 1.082
C11: F6 1.360, H7 1.086, F19 1.361, C22 1.503
F19: C11 1.361
C22: C9 1.519, C11 1.503, H13 1.091, H16 1.090
C23: C2 1.395, C8 1.386, H18 1.083
O24: C9 1.210
C25: C2 1.508, C9 1.513, H15 1.091, H21 1.088

Double bond: C9=O24
Aromatic bonds: C1:C2, C1:C10, C2:C23, C4:C8, C4:C10, C8:C23

SMILES: Nc1ccc(CC(=O)CC(F)F)cc1

Atoms in the order of the SMILES: N5, C4, C10, C1, C2, C25, C9, O24, C22, C11, F19, F6, C23, C8